Reaction enthalpies from bond strengths (calculated, gas phase, 298.15 K, bond dissociation enthalpies in kcal/mol, ±0.5 kcal/mol)

NCC=CCC=O + hydrogen chloride, Cl → O=CCCl + C=CCN
Broken: C-C in NCC=CCC=O 93.9, Cl-H in hydrogen chloride, Cl 103.0
Formed: C-Cl in O=CCCl 74.6, C-H in C=CCN 111.3
ΔH = 196.9 - 185.9 = 11.0 kcal/mol

CC(=O)OC=CC=CO + hydrogen bromide, Br → OC=CC=CBr + acetic acid, CC(=O)O
Broken: C-O in CC(=O)OC=CC=CO 101.3, Br-H in hydrogen bromide, Br 87.2
Formed: C-Br in OC=CC=CBr 81.4, O-H in acetic acid, CC(=O)O 109.3
ΔH = 188.5 - 190.7 = -2.2 kcal/mol

CC(C)c1ccnnn1 + hydrogen chloride, Cl → CC(C)(Cl)c1ccnnn1 + hydrogen, [H][H]
Broken: C-H in CC(C)c1ccnnn1 86.1, Cl-H in hydrogen chloride, Cl 103.0
Formed: C-Cl in CC(C)(Cl)c1ccnnn1 71.9, H-H in hydrogen, [H][H] 104.1
ΔH = 189.1 - 176.0 = 13.1 kcal/mol

C=CC(C=O)C1CO1 + hydrogen sulfide, S → C=CS + O=CCC1CO1
Broken: C-C in C=CC(C=O)C1CO1 88.4, S-H in hydrogen sulfide, S 90.9
Formed: C-S in C=CS 86.2, C-H in O=CCC1CO1 89.6
ΔH = 179.3 - 175.8 = 3.5 kcal/mol

2-diazomethylfuran, [N-]=[N+]=Cc1ccco1 + hydrogen chloride, Cl → [N-]=[N+]=Cc1cc(Cl)co1 + hydrogen, [H][H]
Broken: C-H in 2-diazomethylfuran, [N-]=[N+]=Cc1ccco1 119.9, Cl-H in hydrogen chloride, Cl 103.0
Formed: C-Cl in [N-]=[N+]=Cc1cc(Cl)co1 100.7, H-H in hydrogen, [H][H] 104.1
ΔH = 222.9 - 204.8 = 18.1 kcal/mol